## Enthalpies of isomers, computed (gas phase, 298.15 K, ±0.014 eV)

### C6H12N2O

isomer: enthalpy above the lowest of these (eV)
C=C(C)[C@H](N)C(=O)NC: 0.000
C=C(C)CNC(=O)CN: 0.016
C=CC[C@H](N)C(=O)NC: 0.064
C=C[C@H](N)C(=O)NCC: 0.073
CCNC(=O)NC1CC1: 0.130
C=CCCNC(=O)CN: 0.139
CNC(=O)[C@H](N)C1CC1: 0.375
NCC(=O)NCC1CC1: 0.414

### C10H19NO

CC(C)(C)[C@]1(C)CC[C@@H]2N[C@@H]2O1: 0.000
CC(C)(C)[C@]1(C)CC[C@H]2N[C@H]2O1: 0.126
CC(C)(C)[C@]1(C)CC[C@@H]2N[C@H]2O1: 1.964